**Tautomeric equilibria, calculated (isolated molecules, 298.15 K, machine-learned potential, ±1.7 kJ/mol)**

tautomer A	tautomer B	ΔH (A to B) (kJ/mol)	ΔG (A to B) (kJ/mol)
CC(O)=CC(C)(O)O	CC(=O)CC(C)(O)O	-42	-42
C=C(O)CC(C)(O)O	CC(=O)CC(C)(O)O	-51	-53
C=C(O)CC(=O)NCO	CC(=O)CC(=O)NCO	-45	-48
C=C(O)CC(O)=NCO	CC(=O)CC(=O)NCO	-103	-107
CC(=O)CC(O)=NCO	CC(=O)CC(=O)NCO	-65	-67
NCN1CCC(=CO)C1	NCN1CCC(C=O)C1	-31	-33
COC=C(O)C=C(O)F	COCC(=O)C=C(O)F	-96	-90
COC=C(O)CC(=O)F	COCC(=O)C=C(O)F	-6	-1
COCC(O)=CC(=O)F	COCC(=O)C=C(O)F	34	35
COCC(=O)CC(=O)F	COCC(=O)C=C(O)F	27	30
CN(C)C(O)=CP(C)C	CN(C)C(=O)CP(C)C	-73	-76
O=C1CC(Cl)=NN1	Oc1cc(Cl)n[nH]1	11	12
Oc1cc(Cl)[nH]n1	Oc1cc(Cl)n[nH]1	10	9
OC1=NN=C(Cl)C1	Oc1cc(Cl)n[nH]1	-45	-46
O=c1cc(Cl)[nH][nH]1	Oc1cc(Cl)n[nH]1	-16	-17